# Calculated enthalpies of isomers (isolated molecules, 298.15 K)

## C11H10N2O5 (±0.8 kcal/mol)

| isomer | relative enthalpy (kcal/mol) |
| --- | --- |
| CC(=O)/C=N/OC(=O)Cc1ccc([N+](=O)[O-])cc1 | 0.0 |
| O=C1[C@@H]([N+](=O)[O-])CC[C@H]1c1ccc([N+](=O)[O-])cc1 | 25.9 |
| O=C(C[C@H]1CO1)O/N=C/c1ccc([N+](=O)[O-])cc1 | 26.0 |

## C11H27N3SSi (±0.3 kcal/mol)

| isomer | relative enthalpy (kcal/mol) |
| --- | --- |
| CS[C@H]1C[C@H](N)[C@@H](N(C)C)[C@H]([Si](C)(C)C)N1 | 0.0 |
| CS[C@H]1C[C@H](N)[C@H](N(C)C)[C@@H]([Si](C)(C)C)N1 | 3.8 |
| CS[C@H]1C[C@H](N)[C@@H](N(C)C)[C@@H]([Si](C)(C)C)N1 | 4.1 |
| CS[C@H]1C[C@H](N)[C@H](N(C)C)[C@H]([Si](C)(C)C)N1 | 4.3 |

## C19H21N3OS (±0.3 kcal/mol)

| isomer | relative enthalpy (kcal/mol) |
| --- | --- |
| O=C(N[C@H]1CCCCS[C@H](C#Cc2ccccc2)N1)c1cc[nH]c1 | 0.0 |
| O=C(N[C@H]1CCCCS[C@@H](C#Cc2ccccc2)N1)c1cc[nH]c1 | 2.8 |

## C10H23NSi (±0.2 kcal/mol)

| isomer | relative enthalpy (kcal/mol) |
| --- | --- |
| C/N=C(\CC(C)(C)C)[Si](C)(C)C | 0.0 |
| C/N=C(/CC(C)(C)C)[Si](C)(C)C | 0.8 |

## C7H13NOS (±0.5 kcal/mol)

| isomer | relative enthalpy (kcal/mol) |
| --- | --- |
| CN(C)C/C=C/C(=O)CS | 0.0 |
| C=CCC(=S)OCN(C)C | 5.0 |
| C=C[C@H]1CN(SC)CCO1 | 8.6 |

## C5H11NO2S (±0.19 kcal/mol)

| isomer | relative enthalpy (kcal/mol) |
| --- | --- |
| CO/C(CCO)=N/CS | 0.0 |
| CO/C(CCO)=N\CS | 1.7 |

## C8H14O2 (±0.2 kcal/mol)

| isomer | relative enthalpy (kcal/mol) |
| --- | --- |
| OO[C@H]1CCC[C@@H]1C1CC1 | 0.0 |
| OO[C@H]1CCC[C@H]1C1CC1 | 1.0 |

## C10H9NO3 (±0.6 kcal/mol)

| isomer | relative enthalpy (kcal/mol) |
| --- | --- |
| C=C/C=C(\C(N)=O)C(=O)c1ccco1 | 0.0 |
| C=C/C=C(/C(=O)C(N)=O)c1ccco1 | 3.1 |